## Computed isomers of C6H8Cl2 (gas phase, 298.15 K, machine-learned potential, ±1.5 kJ/mol)

isomer	enthalpy above the lowest of these (kJ/mol)
ClC/C=C/[C@H]1C[C@@H]1Cl	127.6
Cl[C@H]1C=CCC[C@@H]1Cl	0.0